Calculated enthalpies of homolysis of Cc1ccc(O)c(C)c1 (isolated molecules, 298.15 K, machine-learned potential, ±0.02 eV):

| bond | radicals formed | enthalpy of homolysis (eV) |
| --- | --- | --- |
| C-C | [CH3] (methyl radical) + Cc1c[c]ccc1O | 4.486 |
| C-O | Cc1[c]ccc(C)c1 + [OH] (hydroxyl radical) | 4.842 |
| C-C | Cc1c[c]c(O)cc1 + [CH3] (methyl radical) | 4.514 |
| C-H | [CH2]c1ccc(O)c(C)c1 + [H] (hydrogen atom) | 3.854 |
| C-H | Cc1[c]cc(O)c(C)c1 + [H] (hydrogen atom) | 4.890 |
| C-H | Cc1c[c]c(O)c(C)c1 + [H] (hydrogen atom) | 4.897 |
| O-H | Cc1ccc([O])c(C)c1 + [H] (hydrogen atom) | 3.648 |
| C-H | [CH2]c1cc(C)ccc1O + [H] (hydrogen atom) | 3.882 |
| C-H | Cc1[c]c(C)c(O)cc1 + [H] (hydrogen atom) | 4.876 |